Relaxed molecules, calculated positions (Å). Atoms in no particular order

atom  x (Å)   y (Å)   z (Å)
H1    0.593   -0.680  2.465
C2    0.801   0.050   -1.467
H3    0.369   -0.919  -1.259
H4    0.988   -0.367  -4.591
C5    -1.145  -0.823  1.201
H6    1.450   1.926   -0.779
C7    -2.036  -0.170  2.218
O8    0.823   1.682   1.695
C9    1.052   0.954   -0.514
C10   1.085   0.380   -2.885
O11   1.535   1.423   -3.283
C12   0.765   0.747   0.923
H13   0.877   -1.418  0.862
H14   -1.940  -0.703  3.164
H15   -3.068  -0.199  1.885
O16   0.778   -0.651  -3.692
H17   -1.713  0.855   2.397
O18   -1.568  -1.453  0.258
C19   0.354   -0.636  1.405

Bonds of each atom but hydrogen, with their lengths:
C2: H3 1.081, C9 1.337, C10 1.483
C5: C7 1.502, O18 1.210, C19 1.524
C7: C5 1.502, H14 1.090, H15 1.085, H17 1.089
O8: C12 1.214
C9: C2 1.337, H6 1.083, C12 1.480
C10: C2 1.483, O11 1.204, O16 1.345
O11: C10 1.204
C12: O8 1.214, C9 1.480, C19 1.521
O16: H4 0.966, C10 1.345
O18: C5 1.210
C19: H1 1.088, C5 1.524, C12 1.521, H13 1.086

Double bonds: C2=C9, C5=O18, O8=C12, C10=O11

C9=C2 E: C12 and C10 on opposite sides

SMILES: CC(=O)CC(=O)/C=C/C(=O)O

Atoms in the order of the SMILES: C7, C5, O18, C19, C12, O8, C9, C2, C10, O11, O16

atom  x (Å)   y (Å)   z (Å)
C1    -0.237  -0.296  -0.053
H2    -1.901  0.549   1.004
H3    -0.644  -1.311  -0.046
H4    -0.542  0.059   2.036
H5    -0.255  1.585   -1.473
S6    -0.703  0.342   -1.690
N7    1.827   -1.020  -0.682
C8    -0.819  0.512   1.086
N9    2.480   -1.602  -1.402
H10   -0.426  1.527   1.061
N11   1.220   -0.346  0.158

Bonds of each atom but hydrogen, with their lengths:
C1: H3 1.094, S6 1.818, C8 1.513, N11 1.473
S6: C1 1.818, H5 1.339
N7: N9 1.133, N11 1.236
C8: C1 1.513, H2 1.086, H4 1.088, H10 1.089
N9: N7 1.133
N11: C1 1.473, N7 1.236

Double bonds: N7=N9, N7=N11

C1 [C@@H]: H3, S6, N11 clockwise seen from C8

SMILES: C[C@@H](S)N=[N+]=[N-]

Atoms in the order of the SMILES: C8, C1, S6, N11, N7, N9

atom  x (Å)   y (Å)   z (Å)
O1    0.876   -0.446  -1.617
H2    0.150   1.512   0.001
C3    0.906   -0.483  -0.210
F4    2.624   1.146   0.021
H5    -0.036  -0.600  -1.885
H6    -3.551  -0.124  -0.235
H7    2.442   -0.397  1.291
H8    0.664   -1.490  0.156
H9    3.014   -0.788  -0.356
C10   -0.067  0.522   0.403
O11   -2.337  0.637   0.982
C12   -1.483  0.184   0.055
H13   0.035   0.572   1.487
O14   -1.863  -0.409  -0.931
O15   -3.696  0.352   0.610
C16   2.320   -0.189  0.227

Bonds of each atom but hydrogen, with their lengths:
O1: C3 1.408, H5 0.963
C3: O1 1.408, H8 1.098, C10 1.527, C16 1.509
F4: C16 1.385
C10: H2 1.090, C3 1.527, C12 1.497, H13 1.090
O11: C12 1.339, O15 1.438
C12: C10 1.497, O11 1.339, O14 1.212
O14: C12 1.212
O15: H6 0.981, O11 1.438
C16: C3 1.509, F4 1.385, H7 1.091, H9 1.086

Double bond: C12=O14

C3 [C@@H]: H8, O1, C16 clockwise seen from C10

SMILES: O=C(C[C@@H](O)CF)OO

Atoms in the order of the SMILES: O14, C12, C10, C3, O1, C16, F4, O11, O15

atom  x (Å)   y (Å)   z (Å)
C1    3.864   -0.828  1.749
C2    -0.563  -0.277  -0.070
C3    -1.285  1.160   -1.874
H4    2.208   -0.014  -0.039
O5    2.620   -1.288  1.545
H6    -1.998  -0.617  1.489
F7    4.543   -1.746  2.404
H8    -3.740  0.831   0.448
N9    0.860   -2.203  -0.454
C10   -2.779  0.687   -0.018
F11   3.873   0.302   2.465
C12   0.484   -1.150  0.561
H13   0.631   0.218   -1.791
N14   -3.529  2.162   -1.835
C15   -1.800  -0.115  0.552
F16   4.502   -0.561  0.605
H17   0.103   -1.651  1.452
H18   1.514   0.468   1.531
C19   1.741   -0.374  0.878
H20   -1.118  1.658   -2.816
O21   -4.594  2.270   -1.246
C22   -2.498  1.311   -1.223
C23   -0.315  0.359   -1.289
O24   0.526   -3.310  -0.131
O25   -3.254  2.707   -2.893

Bonds of each atom but hydrogen, with their lengths:
C1: O5 1.342, F7 1.316, F11 1.338, F16 1.337
C2: C12 1.502, C15 1.394, C23 1.397
C3: H20 1.079, C22 1.385, C23 1.387
O5: C1 1.342, C19 1.433
F7: C1 1.316
N9: C12 1.510, O24 1.201
C10: H8 1.078, C15 1.388, C22 1.386
F11: C1 1.338
C12: C2 1.502, N9 1.510, H17 1.091, C19 1.511
N14: O21 1.222, C22 1.470, O25 1.221
C15: C2 1.394, H6 1.081, C10 1.388
F16: C1 1.337
C19: H4 1.090, O5 1.433, C12 1.511, H18 1.089
O21: N14 1.222
C22: C3 1.385, C10 1.386, N14 1.470
C23: C2 1.397, C3 1.387, H13 1.080
O24: N9 1.201
O25: N14 1.221

Double bonds: N9=O24, N14=O21
Aromatic bonds: C2:C15, C2:C23, C3:C22, C3:C23, C10:C15, C10:C22

C12 [C@@H]: H17, C19, C2 clockwise seen from N9

SMILES: O=N[C@@H](COC(F)(F)F)c1ccc([N+](=O)[O-])cc1

Atoms in the order of the SMILES: O24, N9, C12, C19, O5, C1, F11, F7, F16, C2, C15, C10, C22, N14, O21, O25, C3, C23

atom  x (Å)   y (Å)   z (Å)
C1    2.378   -2.844  0.650
H2    -0.439  2.093   1.187
H3    -2.206  2.294   1.117
H4    1.655   -1.548  -0.904
C5    -0.452  -0.263  0.321
H6    3.420   -2.811  0.336
H7    -1.839  -1.921  0.521
H8    -0.330  2.094   -1.282
H9    -2.085  2.246   -1.376
C10   -1.207  2.511   -0.787
O11   0.658   0.206   0.236
C12   -0.818  -1.691  0.252
H13   -0.387  -3.676  -0.107
H14   -0.902  6.213   -0.506
C15   -1.086  3.963   -0.703
C16   0.017   -2.669  -0.123
H17   1.643   -3.262  -1.330
C18   -1.335  1.900   0.602
H19   2.181   -3.832  1.068
C20   1.450   -2.546  -0.529
C21   -0.990  5.159   -0.589
O22   -1.558  0.489   0.511
H23   2.233   -2.106  1.437

Bonds of each atom but hydrogen, with their lengths:
C1: H6 1.089, H19 1.091, C20 1.530, H23 1.089
C5: O11 1.208, C12 1.476, O22 1.351
C10: H8 1.090, H9 1.090, C15 1.459, C18 1.523
O11: C5 1.208
C12: C5 1.476, H7 1.081, C16 1.340
C15: C10 1.459, C21 1.205
C16: C12 1.340, H13 1.085, C20 1.494
C18: H2 1.087, H3 1.086, C10 1.523, O22 1.431
C20: C1 1.530, H4 1.086, C16 1.494, H17 1.092
C21: H14 1.061, C15 1.205
O22: C5 1.351, C18 1.431

Double bonds: C5=O11, C12=C16
Triple bond: C15#C21

C12=C16 Z: C5 and C20 on the same side

SMILES: C#CCCOC(=O)/C=C\CC

Atoms in the order of the SMILES: C21, C15, C10, C18, O22, C5, O11, C12, C16, C20, C1

atom  x (Å)   y (Å)   z (Å)
O1    -0.815  -2.307  -1.190
H2    1.768   0.708   2.205
N3    -0.642  1.482   -0.824
H4    -0.503  -1.351  2.047
C5    0.974   0.129   1.748
H6    0.502   -0.885  3.524
B7    -0.608  -1.003  -1.508
H8    -1.369  -0.120  0.416
O9    0.957   2.919   0.159
H10   -0.224  0.305   -2.866
H11   -1.445  2.062   -1.009
C12   0.465   1.854   -0.086
H13   -0.736  -2.885  -1.952
C14   -0.623  0.070   -0.356
O15   -0.349  -0.645  -2.795
C16   0.283   -0.745  2.477
C17   0.762   0.391   0.297
H18   1.605   0.016   -0.289

Bonds of each atom but hydrogen, with their lengths:
O1: B7 1.358, H13 0.960
N3: H11 1.008, C12 1.381, C14 1.488
C5: H2 1.084, C16 1.331, C17 1.490
B7: O1 1.358, C14 1.574, O15 1.361
O9: C12 1.198
C12: N3 1.381, O9 1.198, C17 1.541
C14: N3 1.488, B7 1.574, H8 1.090, C17 1.565
O15: B7 1.361, H10 0.961
C16: H4 1.082, C5 1.331, H6 1.079
C17: C5 1.490, C12 1.541, C14 1.565, H18 1.093

Double bonds: C5=C16, O9=C12

SMILES: C=C[C@@H]1C(=O)N[C@H]1B(O)O

Atoms in the order of the SMILES: C16, C5, C17, C12, O9, N3, C14, B7, O1, O15